# Bond dissociation enthalpies (calculated, isolated molecules, 298.15 K, machine-learned potential, ±1.9 kJ/mol)

## O=CC=CCC=O

bond: radicals formed; bond dissociation enthalpy (kJ/mol)
- C-C: formyl radical, [CH]=O + [CH]=CCC=O; 408.0
- C-C: [CH]=CC=O + [CH2]C=O; 396.6
- C-C: [CH2]C=CC=O + formyl radical, [CH]=O; 274.5
- C-H: O=[C]C=CCC=O + hydrogen atom, [H]; 379.5
- C-H: O=C[C]=CCC=O + hydrogen atom, [H]; 471.8
- C-H: O=CC=[C]CC=O + hydrogen atom, [H]; 460.4
- C-H: O=C[CH]C=CC=O + hydrogen atom, [H]; 332.5
- C-H: O=[C]CC=CC=O + hydrogen atom, [H]; 374.6

## CC(=O)CC(=O)OC(=O)C[N+](=O)[O-]

- C-C: methyl radical, [CH3] + O=[C]CC(=O)OC(=O)C[N+](=O)[O-]; 365.2
- C-C: acetyl radical, C[C]=O + [CH2]C(=O)OC(=O)C[N+](=O)[O-]; 331.4
- C-C: [CH2]C(C)=O + O=[C]OC(=O)C[N+](=O)[O-]; 360.2
- C-O: CC(=O)C[C]=O + [O]C(=O)C[N+](=O)[O-]; 392.8
- C-O: CC(=O)CC([O])=O + O=[C]C[N+](=O)[O-]; 383.9
- C-C: CC(=O)CC(=O)O[C]=O + [CH2][N+](=O)[O-]; 359.7
- C-H: [CH2]C(=O)CC(=O)OC(=O)C[N+](=O)[O-] + hydrogen atom, [H]; 407.0
- C-H: CC(=O)[CH]C(=O)OC(=O)C[N+](=O)[O-] + hydrogen atom, [H]; 391.5
- C-H: CC(=O)CC(=O)OC(=O)[CH][N+](=O)[O-] + hydrogen atom, [H]; 414.7
- C-N: [CH2]C(=O)OC(=O)CC(C)=O + O=[N+][O-]; 213.6

## CN=C(Cl)C[N+](=O)[O-]

- C-N: methyl radical, [CH3] + [N]=C(Cl)C[N+](=O)[O-]; 346.0
- C-Cl: CN=[C]C[N+](=O)[O-] + chlorine atom, [Cl]; 361.1
- C-C: CN=[C]Cl + [CH2][N+](=O)[O-]; 372.0
- C-H: [CH2]N=C(Cl)C[N+](=O)[O-] + hydrogen atom, [H]; 368.8
- C-H: CN=C(Cl)[CH][N+](=O)[O-] + hydrogen atom, [H]; 399.0
- C-N: [CH2]C(Cl)=NC + O=[N+][O-]; 200.5

## OB(O)c1ncsn1

- B-O: hydroxyl radical, [OH] + O[B]c1ncsn1; 635.8
- C-B: O[B]O + [c]1ncsn1; 503.2
- O-H: [O]B(O)c1ncsn1 + hydrogen atom, [H]; 492.1
- C-H: OB(O)c1n[c]sn1 + hydrogen atom, [H]; 468.6